## Enthalpies of isomers, computed (isolated molecules, 298.15 K)

### C11H13ClS (±2 kJ/mol)

isomer: ΔH relative to the lowest isomer listed (kJ/mol)
C=C[C@H](Cl)C[C@H](C=C)c1cccs1: 96.6
CS[C@H]1CC[C@@H]1c1ccc(Cl)cc1: 37.3
CC(C)C(=S)Cc1ccc(Cl)cc1: 0.0

### C23H38O (±1.4 kJ/mol)

C1C[C@H]2CCC[C@@H]2[C@H](CO[C@H]2CCC[C@H]3CCC[C@H]4CC[C@H]4[C@H]32)C1: 13.1
C1C[C@H]2CCC[C@H]2[C@H](CO[C@H]2CCC[C@H]3CCC[C@@H]4CC[C@@H]4[C@@H]32)C1: 2.2
C1C[C@H]2CCC[C@@H]2[C@H](CO[C@@H]2CCC[C@H]3CCC[C@H]4CC[C@H]4[C@@H]32)C1: 0.0
C1C[C@H]2CCC[C@H]2[C@H](CO[C@@H]2CCC[C@@H]3CCC[C@H]4CC[C@H]4[C@@H]32)C1: 8.6

### C8H9N (±0.8 kJ/mol)

C=CC/C=C/C=C\C#N: 0.0
C=CC/C=C/C=C/C#N: 1.6
C=CC/C=C\C=C\C#N: 7.6
C=CC/C=C\C=C/C#N: 6.7